Computed bond dissociation enthalpy by substituent (gas phase, 298.15 K, ±0.7 kcal/mol)

substituent: molecule | product | bond dissociation enthalpy (kcal/mol)
dimethylamino: CN(C)c1cccc(NC(=O)CC=O)c1 | CN(C)c1[c]ccc(NC(=O)CC=O)c1 + [H] | 111.9
cyclopropyl: O=CCC(=O)Nc1cccc(C2CC2)c1 | O=CCC(=O)Nc1cc[c]c(C2CC2)c1 + [H] | 112.7
isopropyl: CC(C)c1cccc(NC(=O)CC=O)c1 | CC(C)c1[c]ccc(NC(=O)CC=O)c1 + [H] | 112.9
phenyl: O=CCC(=O)Nc1cccc(-c2ccccc2)c1 | O=CCC(=O)Nc1cc[c]c(-c2ccccc2)c1 + [H] | 113.1
aminomethyl: NCc1cccc(NC(=O)CC=O)c1 | NCc1[c]ccc(NC(=O)CC=O)c1 + [H] | 113.2
amino: Nc1cccc(NC(=O)CC=O)c1 | Nc1[c]ccc(NC(=O)CC=O)c1 + [H] | 113.9
formyl: O=CCC(=O)Nc1cccc(C=O)c1 | O=CCC(=O)Nc1cc[c]c(C=O)c1 + [H] | 114.1
ethynyl: C#Cc1cccc(NC(=O)CC=O)c1 | C#Cc1[c]ccc(NC(=O)CC=O)c1 + [H] | 114.6
bromo: O=CCC(=O)Nc1cccc(Br)c1 | O=CCC(=O)Nc1cc[c]c(Br)c1 + [H] | 114.7
methylsulfonyl: CS(=O)(=O)c1cccc(NC(=O)CC=O)c1 | CS(=O)(=O)c1[c]ccc(NC(=O)CC=O)c1 + [H] | 115.0
chloro: O=CCC(=O)Nc1cccc(Cl)c1 | O=CCC(=O)Nc1cc[c]c(Cl)c1 + [H] | 115.1
cyano: N#Cc1cccc(NC(=O)CC=O)c1 | N#Cc1[c]ccc(NC(=O)CC=O)c1 + [H] | 115.2